Molecules in contact, calculated (gas phase, best geometry found, against the relaxed molecules far apart, ±0.1 kcal/mol):

pair	binding energy (kcal/mol)	closest contact
C[C@@H]1C=CCC1 with methyl formate, COC=O	2.9	H···H 2.62 Å
dimethylamine, CNC with methyl formate, COC=O	4.5	H···O 2.24 Å
C=C(O)CO with methanol, CO	9.5	H···O 1.92 Å